**Dissociation curves, computed (isolated molecules, molecules kept rigid in the shapes that they have in contact, zero with the same shapes far apart, from a machine-learned potential, ±0.004 eV)**

**C[C@@H](C=O)CF and Fc1ccccc1 (fluorobenzene), C···C**

distance (Å): interaction energy (eV)
- 3.04: -0.097
- 3.24: -0.178
- 3.44: -0.197
- 3.64: -0.187
- 3.84: -0.165
- 4.14: -0.129
- 4.44: -0.098
- 4.94: -0.061
- 5.44: -0.039
- 6.44: -0.018
- 7.44: -0.010
- 9.44: -0.004

**CC#CC=C=O and C#N (hydrogen cyanide), C···C**

- 3.05: -0.077
- 3.25: -0.153
- 3.45: -0.170
- 3.65: -0.161
- 3.85: -0.141
- 4.15: -0.109
- 4.45: -0.082
- 4.95: -0.051
- 5.45: -0.033
- 6.45: -0.015
- 7.45: -0.007
- 9.45: -0.002

**C[P@@H]N(C)C and O (water), N···H**

- 1.57: -0.081
- 1.77: -0.252
- 1.97: -0.289
- 2.17: -0.270
- 2.37: -0.231
- 2.67: -0.172
- 2.97: -0.124
- 3.47: -0.072
- 3.97: -0.044
- 4.97: -0.020
- 5.97: -0.011
- 7.97: -0.004

**C=COCCO and CCl (chloromethane), C···Cl**

- 3.28: -0.075
- 3.48: -0.158
- 3.68: -0.177
- 3.88: -0.167
- 4.08: -0.147
- 4.38: -0.114
- 4.68: -0.087
- 5.18: -0.055
- 5.68: -0.035
- 6.68: -0.017
- 7.68: -0.010
- 9.68: -0.004